# Computed bond lengths and angles (isolated molecules, atoms numbered as in the SMILES, hydrogens last)

## Cc1ccc(Br)cc1P(C)C

{"bond": "C1-C2", "length_angstrom": 1.506}
{"bond": "C2:C3", "length_angstrom": 1.396}
{"bond": "C3:C4", "length_angstrom": 1.389}
{"bond": "C4:C5", "length_angstrom": 1.386}
{"bond": "C5-Br6", "length_angstrom": 1.891}
{"bond": "C5:C7", "length_angstrom": 1.385}
{"bond": "C7:C8", "length_angstrom": 1.398}
{"bond": "C8-P9", "length_angstrom": 1.842}
{"bond": "P9-C10", "length_angstrom": 1.838}
{"bond": "P9-C11", "length_angstrom": 1.838}
{"bond": "C8:C2", "length_angstrom": 1.405}

{"angle": "C1-C2-C3", "value_degrees": 119.1}
{"angle": "C1-C2-C8", "value_degrees": 122.2}
{"angle": "C3-C2-C8", "value_degrees": 118.7}
{"angle": "C2-C3-C4", "value_degrees": 121.9}
{"angle": "C3-C4-C5", "value_degrees": 118.6}
{"angle": "C4-C5-Br6", "value_degrees": 119.6}
{"angle": "C4-C5-C7", "value_degrees": 120.9}
{"angle": "Br6-C5-C7", "value_degrees": 119.5}
{"angle": "C5-C7-C8", "value_degrees": 120.5}
{"angle": "C7-C8-P9", "value_degrees": 120.6}
{"angle": "C7-C8-C2", "value_degrees": 119.4}
{"angle": "P9-C8-C2", "value_degrees": 120.0}
{"angle": "C8-P9-C10", "value_degrees": 100.1}
{"angle": "C8-P9-C11", "value_degrees": 100.1}

## Cc1ccc(C#C[C@]2([C@H](O)/C(=N/O)c3nncs3)OCCS2)cc1

{"bond": "C1-C2", "length_angstrom": 1.502}
{"bond": "C2:C3", "length_angstrom": 1.395}
{"bond": "C3:C4", "length_angstrom": 1.387}
{"bond": "C4:C5", "length_angstrom": 1.399}
{"bond": "C5-C6", "length_angstrom": 1.429}
{"bond": "C6#C7", "length_angstrom": 1.209}
{"bond": "C7-C8", "length_angstrom": 1.457}
{"bond": "C8-C9", "length_angstrom": 1.555}
{"bond": "C9-O10", "length_angstrom": 1.397}
{"bond": "C9-C11", "length_angstrom": 1.518}
{"bond": "C11=N12", "length_angstrom": 1.283}
{"bond": "N12-O13", "length_angstrom": 1.393}
{"bond": "C11-C14", "length_angstrom": 1.469}
{"bond": "C14:N15", "length_angstrom": 1.312}
{"bond": "N15:N16", "length_angstrom": 1.357}
{"bond": "N16:C17", "length_angstrom": 1.303}
{"bond": "C17:S18", "length_angstrom": 1.707}
{"bond": "C8-O19", "length_angstrom": 1.412}
{"bond": "O19-C20", "length_angstrom": 1.420}
{"bond": "C20-C21", "length_angstrom": 1.514}
{"bond": "C21-S22", "length_angstrom": 1.807}
{"bond": "C5:C23", "length_angstrom": 1.398}
{"bond": "C23:C24", "length_angstrom": 1.388}
{"bond": "C24:C2", "length_angstrom": 1.395}
{"bond": "S22-C8", "length_angstrom": 1.859}
{"bond": "S18:C14", "length_angstrom": 1.723}

{"angle": "C1-C2-C3", "value_degrees": 120.8}
{"angle": "C1-C2-C24", "value_degrees": 120.9}
{"angle": "C3-C2-C24", "value_degrees": 118.3}
{"angle": "C2-C3-C4", "value_degrees": 121.2}
{"angle": "C3-C4-C5", "value_degrees": 120.1}
{"angle": "C4-C5-C6", "value_degrees": 120.3}
{"angle": "C4-C5-C23", "value_degrees": 119.1}
{"angle": "C6-C5-C23", "value_degrees": 120.7}
{"angle": "C5-C6-C7", "value_degrees": 179.2}
{"angle": "C6-C7-C8", "value_degrees": 178.7}
{"angle": "C7-C8-C9", "value_degrees": 112.5}
{"angle": "C7-C8-O19", "value_degrees": 108.3}
{"angle": "C7-C8-S22", "value_degrees": 111.0}
{"angle": "C9-C8-O19", "value_degrees": 110.5}